## Reaction enthalpies from bond strengths, calculated (gas phase, 298.15 K, bond dissociation enthalpies in kJ/mol, from a machine-learned potential, ±2 kJ/mol)

NC(=O)C1CCC(CF)C1 + S -> NC(=O)C1CCC(S)C1 + CF: ΔH 27 kJ/mol
  broken: C-C in NC(=O)C1CCC(CF)C1 377, S-H in S 380
  formed: C-S in NC(=O)C1CCC(S)C1 307, C-H in CF 423